Reaction enthalpies from bond strengths (computed, gas phase, 298.15 K, bond dissociation enthalpies in kcal/mol, from a machine-learned potential, ±0.5 kcal/mol)

Oc1ccnc(Cl)n1 + ammonia, N → Nc1ccnc(Cl)n1 + water, O: ΔH -3.4 kcal/mol
  broken: C-O in Oc1ccnc(Cl)n1 117.0, N-H in ammonia, N 107.2
  formed: C-N in Nc1ccnc(Cl)n1 109.0, O-H in water, O 118.6